**Electron affinities of radicals, computed (gas phase, 298.15 K, from a machine-learned potential, ±0.5 kcal/mol)**

radical            anion               electron affinity (kcal/mol)
O=C[C](F)Cl        O=C[C-](F)Cl        47.5
[O]B(O)C(F)Cl      [O-]B(O)C(F)Cl      85.2
[C]#CC(C)(N)C#N    [C-]#CC(C)(N)C#N    83.3
C#CC(C)([NH])C#N   C#CC(C)([NH-])C#N   46.5
[C]#CC(N)(C#N)CC   [C-]#CC(N)(C#N)CC   83.9
C#CC([NH])(C#N)CC  C#CC([NH-])(C#N)CC  46.7
[C]#CCC(C)(N)C#N   [C-]#CCC(C)(N)C#N   81.1
C#CCC(C)([NH])C#N  C#CCC(C)([NH-])C#N  44.2
[C]#CCCC(N)(S)C#N  [C-]#CCCC(N)(S)C#N  80.5
C#CCCC(N)([S])C#N  C#CCCC(N)([S-])C#N  70.2